Conformers, computed (isolated molecules, atoms numbered as in the SMILES, hydrogens last, machine-learned potential, ±0.1 kcal/mol)

COCC[C@@H](Br)NC(C)=O

| conformer | shape | relative energy (kcal/mol) |
| --- | --- | --- |
| 1 | C1-O2-C3-C4 179°; O2-C3-C4-C5 -60°; C3-C4-C5-Br6 -61°; C4-C5-N7-C8 154°; C5-N7-C8-C9 173°; hydrogen bond N7-H···O2 2.03 Å | 0.00 |
| 2 | C1-O2-C3-C4 -178°; O2-C3-C4-C5 56°; C3-C4-C5-Br6 62°; C4-C5-N7-C8 161°; C5-N7-C8-C9 -14° | 2.94 |
| 3 | C1-O2-C3-C4 -177°; O2-C3-C4-C5 57°; C3-C4-C5-Br6 68°; C4-C5-N7-C8 -53°; C5-N7-C8-C9 -169° | 4.20 |
| 4 | C1-O2-C3-C4 -70°; O2-C3-C4-C5 -55°; C3-C4-C5-Br6 172°; C4-C5-N7-C8 153°; C5-N7-C8-C9 170° | 4.48 |
| 5 | C1-O2-C3-C4 78°; O2-C3-C4-C5 56°; C3-C4-C5-Br6 66°; C4-C5-N7-C8 162°; C5-N7-C8-C9 -14° | 4.83 |

COCC[C@@H](Br)Oc1ccccc1

| conformer | shape | relative energy (kcal/mol) |
| --- | --- | --- |
| 1 | C1-O2-C3-C4 176°; O2-C3-C4-C5 -60°; C3-C4-C5-Br6 176°; C4-C5-O7-C8 161°; C5-O7-C8-C9 -171° | 0.00 |
| 2 | C1-O2-C3-C4 -178°; O2-C3-C4-C5 57°; C3-C4-C5-Br6 64°; C4-C5-O7-C8 163°; C5-O7-C8-C9 5° | 0.06 |
| 3 | C1-O2-C3-C4 178°; O2-C3-C4-C5 -57°; C3-C4-C5-Br6 179°; C4-C5-O7-C8 157°; C5-O7-C8-C9 -63° | 0.50 |
| 4 | C1-O2-C3-C4 -78°; O2-C3-C4-C5 -60°; C3-C4-C5-Br6 173°; C4-C5-O7-C8 162°; C5-O7-C8-C9 -174° | 1.57 |
| 5 | C1-O2-C3-C4 -74°; O2-C3-C4-C5 -54°; C3-C4-C5-Br6 176°; C4-C5-O7-C8 156°; C5-O7-C8-C9 -66° | 1.76 |

COCC[C@@H](Br)c1ccc(C)cc1

| conformer | shape | relative energy (kcal/mol) |
| --- | --- | --- |
| 1 | C1-O2-C3-C4 176°; O2-C3-C4-C5 -57°; C3-C4-C5-Br6 179°; C4-C5-C7-C8 114° | 0.00 |
| 2 | C1-O2-C3-C4 -176°; O2-C3-C4-C5 59°; C3-C4-C5-Br6 64°; C4-C5-C7-C8 -51° | 0.28 |
| 3 | C1-O2-C3-C4 -71°; O2-C3-C4-C5 -56°; C3-C4-C5-Br6 174°; C4-C5-C7-C8 -63° | 1.44 |
| 4 | C1-O2-C3-C4 -179°; O2-C3-C4-C5 -177°; C3-C4-C5-Br6 177°; C4-C5-C7-C8 -51° | 1.75 |
| 5 | C1-O2-C3-C4 177°; O2-C3-C4-C5 176°; C3-C4-C5-Br6 64°; C4-C5-C7-C8 -49° | 1.76 |

COCC[C@@H](Br)c1ccc([N+](=O)[O-])cc1

| conformer | shape | relative energy (kcal/mol) |
| --- | --- | --- |
| 1 | C1-O2-C3-C4 177°; O2-C3-C4-C5 -56°; C3-C4-C5-Br6 -180°; C4-C5-C7-C8 113°; C9-C10-N11-O12 -178° | 0.00 |
| 2 | C1-O2-C3-C4 -177°; O2-C3-C4-C5 58°; C3-C4-C5-Br6 65°; C4-C5-C7-C8 120°; C9-C10-N11-O12 0° | 0.23 |
| 3 | C1-O2-C3-C4 -72°; O2-C3-C4-C5 -54°; C3-C4-C5-Br6 176°; C4-C5-C7-C8 112°; C9-C10-N11-O12 -178° | 1.50 |
| 4 | C1-O2-C3-C4 177°; O2-C3-C4-C5 172°; C3-C4-C5-Br6 63°; C4-C5-C7-C8 123°; C9-C10-N11-O12 180° | 2.03 |
| 5 | C1-O2-C3-C4 -179°; O2-C3-C4-C5 -178°; C3-C4-C5-Br6 177°; C4-C5-C7-C8 125°; C9-C10-N11-O12 -178° | 2.14 |